## Enthalpies of isomers (calculated, gas phase, 298.15 K)

### C12H20 (±0.5 kcal/mol)

| isomer | ΔH relative to the lowest isomer listed (kcal/mol) |
| --- | --- |
| C=C[C@@H](CC)C[C@H](C=C)C1CC1 | 17.4 |
| C=C[C@@H](CC)C[C@@H](C=C)C(=C)C | 8.0 |
| C=C(C)[C@@H]1C[C@H]1/C=C/C(C)(C)C | 7.4 |
| C1CC[C@@H](C2CC2)[C@H](C2CC2)C1 | 3.2 |
| C1C[C@@H](C2CC2)C[C@@H](C2CC2)C1 | 2.3 |
| C#C[C@@H]1CCCC[C@@H]1C(C)(C)C | 1.2 |
| C#C[C@H]1CC[C@H](C(C)(C)C)CC1 | 0.0 |
| C#C[C@@H]1CCC[C@H](C(C)(C)C)C1 | 0.0 |

### C12H13NO4 (±0.3 kcal/mol)

| isomer | ΔH relative to the lowest isomer listed (kcal/mol) |
| --- | --- |
| COc1ccc([C@@H]2C(=O)NC(=O)[C@@H]2CO)cc1 | 1.6 |
| COc1ccc([C@@H]2C(=O)NC(=O)[C@H]2CO)cc1 | 0.0 |

### C5H9BrO2 (±0.18 kcal/mol)

| isomer | ΔH relative to the lowest isomer listed (kcal/mol) |
| --- | --- |
| COCC/C(O)=C\Br | 1.5 |
| COCC/C(O)=C/Br | 0.0 |

### C6H9NO (±0.18 kcal/mol)

| isomer | ΔH relative to the lowest isomer listed (kcal/mol) |
| --- | --- |
| C=CC/C=N\C(C)=O | 0.9 |
| C=CC/C=N/C(C)=O | 0.0 |

### C7H9N (±0.18 kcal/mol)

| isomer | ΔH relative to the lowest isomer listed (kcal/mol) |
| --- | --- |
| C=C(C)/C=C\CC#N | 4.0 |
| C=C(C)/C=C/CC#N | 0.0 |

### C9H14O4 (±0.2 kcal/mol)

| isomer | ΔH relative to the lowest isomer listed (kcal/mol) |
| --- | --- |
| CC(=O)OC(=O)/C=C\[C@@H](O)C(C)C | 0.5 |
| CC(=O)OC(=O)/C=C/[C@@H](O)C(C)C | 0.0 |

### C3H6N6O3 (±0.2 kcal/mol)

| isomer | ΔH relative to the lowest isomer listed (kcal/mol) |
| --- | --- |
| O/N=C/NN[C@@H](O)c1nnon1 | 0.5 |
| O/N=C\NN[C@@H](O)c1nnon1 | 0.0 |

### C9H10N2OS (±0.2 kcal/mol)

| isomer | ΔH relative to the lowest isomer listed (kcal/mol) |
| --- | --- |
| CS[C@@H]1NC(=O)[C@@H]1c1ccncc1 | 0.3 |
| CS[C@@H]1NC(=O)[C@H]1c1ccncc1 | 0.0 |